**Electron affinities of radicals, calculated (gas phase, 298.15 K, machine-learned potential, ±2 kJ/mol)**

{"radical": "O=C[CH]NC(=O)c1ccccc1", "anion": "O=C[CH-]NC(=O)c1ccccc1", "electron_affinity_kj_per_mol": 194}
{"radical": "O=CC[N]C(=O)c1ccccc1", "anion": "O=CC[N-]C(=O)c1ccccc1", "electron_affinity_kj_per_mol": 323}